Isomers (computed, isolated molecules, 298.15 K, ±1 kJ/mol)

C6H12O2

| isomer | relative enthalpy (kJ/mol) |
| --- | --- |
| O=CCCCCCO | 48 |
| CO[C@@H](C)CC(C)=O | 46 |
| C1CCOCOCC1 | 79 |
| CC(=O)C(C)(C)CO | 0 |
| CC/C(O)=C/COC | 93 |
| C=CCC[C@@H](O)OC | 95 |

C17H23F2NO2

| isomer | relative enthalpy (kJ/mol) |
| --- | --- |
| CCOc1cccc(C[C@@]23CO[C@H]2[C@H](C)CCN3C(F)F)c1 | 63 |
| CCOc1cccc(C[C@@]23CO[C@@H]2[C@@H](C)CCN3C(F)F)c1 | 0 |
| CCOc1cccc(C[C@@]23CO[C@@H]2[C@H](C)CCN3C(F)F)c1 | 6 |
| CCOc1cccc(C[C@@]23CO[C@H]2[C@@H](C)CCN3C(F)F)c1 | 77 |

C12H14O2

| isomer | relative enthalpy (kJ/mol) |
| --- | --- |
| O=C1[C@@H](CO)CC[C@@H]1c1ccccc1 | 0 |
| O=C1[C@@H](CO)CC[C@H]1c1ccccc1 | 2 |

C8H17NO

| isomer | relative enthalpy (kJ/mol) |
| --- | --- |
| COC[N@@]1C[C@H]1C(C)(C)C | 31 |
| COC[N@@]1C[C@@H]1C(C)(C)C | 0 |

C7H15NO2

| isomer | relative enthalpy (kJ/mol) |
| --- | --- |
| C=CC[C@@H](O)[C@H](O)N(C)C | 3 |
| C=CC[C@@H](O)[C@@H](O)N(C)C | 0 |

C7H13NO

| isomer | relative enthalpy (kJ/mol) |
| --- | --- |
| C=CCC/C(=N\C)OC | 0 |
| C=CCC/C(=N/C)OC | 16 |

C13H18F3N3O

| isomer | relative enthalpy (kJ/mol) |
| --- | --- |
| CC(=O)[C@@]12CCN[C@H]1CCCN(C(F)(F)F)[C@H](C#N)C2 | 8 |
| CC(=O)[C@@]12CCN[C@@H]1CCCN(C(F)(F)F)[C@H](C#N)C2 | 0 |
| CC(=O)[C@@]12CCN[C@@H]1CCCN(C(F)(F)F)[C@@H](C#N)C2 | 15 |
| CC(=O)[C@@]12CCN[C@H]1CCCN(C(F)(F)F)[C@@H](C#N)C2 | 16 |

C10H12ClN

| isomer | relative enthalpy (kJ/mol) |
| --- | --- |
| ClC/C=N/CCc1ccccc1 | 0 |
| ClC/C=N\CCc1ccccc1 | 11 |